# Proton affinities of CC(=O)NN1CCN(NC(C)=O)CC1, computed (isolated molecules, 298.15 K, machine-learned potential, ±0.03 eV)

ion formed: atom; proton affinity (eV)
CC(=O)NN1CC[NH+](NC(C)=O)CC1: N; 9.893
CC(=O)NN1CCN(NC(C)=[OH+])CC1: O; 9.723